## Conformers, computed (gas phase, atoms numbered as in the SMILES, hydrogens last, ±0.1 kcal/mol)

### NCOc1cccc(C(F)(F)F)c1

| conformer | shape | ΔE (kcal/mol) |
| --- | --- | --- |
| 1 | H14-N1-C2-O3 60°; N1-C2-O3-C4 -180°; C2-O3-C4-C5 180°; C7-C8-C9-F10 -149° | 0.00 |
| 2 | H14-N1-C2-O3 -58°; N1-C2-O3-C4 -73°; C2-O3-C4-C5 174°; C7-C8-C9-F10 -97° | 0.14 |
| 3 | H14-N1-C2-O3 61°; N1-C2-O3-C4 180°; C2-O3-C4-C5 -179°; C7-C8-C9-F10 -59° | 0.15 |
| 4 | H14-N1-C2-O3 -61°; N1-C2-O3-C4 180°; C2-O3-C4-C5 -1°; C7-C8-C9-F10 -92° | 0.22 |
| 5 | H14-N1-C2-O3 63°; N1-C2-O3-C4 -73°; C2-O3-C4-C5 -8°; C7-C8-C9-F10 -93° | 0.46 |

### COC#CN(/C(=C\C(N)=O)S(N)(=O)=O)S(=O)(=O)c1nnon1

| conformer | shape | ΔE (kcal/mol) |
| --- | --- | --- |
| 1 | C4-N5-C6-C7 -98°; C6-C7-C8-N9 -68°; C7-C8-N9-H27 180°; N5-C6-S11-N12 -67°; C6-S11-N12-H29 113°; hydrogen bond N9-H···O16 2.10 Å | 0.00 |
| 2 | C4-N5-C6-C7 -90°; C6-C7-C8-N9 168°; C7-C8-N9-H27 -4°; N5-C6-S11-N12 75°; C6-S11-N12-H29 65°; hydrogen bond N12-H···N19 2.10 Å | 0.32 |
| 3 | C4-N5-C6-C7 -122°; C6-C7-C8-N9 -68°; C7-C8-N9-H27 -180°; N5-C6-S11-N12 -82°; C6-S11-N12-H29 -117°; hydrogen bond N9-H···O17 2.03 Å | 0.43 |
| 4 | C4-N5-C6-C7 -50°; C6-C7-C8-N9 153°; C7-C8-N9-H27 -9°; N5-C6-S11-N12 101°; C6-S11-N12-H29 -86°; hydrogen bond N12-H···O17 2.21 Å | 0.98 |
| 5 | C4-N5-C6-C7 44°; C6-C7-C8-N9 -154°; C7-C8-N9-H27 11°; N5-C6-S11-N12 -104°; C6-S11-N12-H29 82°; hydrogen bond N12-H···O17 2.21 Å | 3.27 |